# Computed geometry and vibrations (isolated molecules, Å, at the energy minimum)

## S=C(NCl)NCCl, C2H4Cl2N2S

11
C2H4Cl2N2S
S 0.204 -0.394 -2.181
H -0.608 2.024 -0.591
N 1.481 -1.381 -0.119
H 0.119 0.106 1.352
Cl 1.416 -1.965 1.499
N -0.095 0.238 0.377
H 1.623 -2.143 -0.766
H -1.894 0.801 -0.527
C 0.498 -0.509 -0.556
C -1.063 1.244 0.012
Cl -1.682 1.978 1.500

Harmonic vibrations (cm^-1): 27, 106, 108, 160, 220, 298, 382, 408, 508, 570, 628, 808, 821, 842, 981, 1170, 1208, 1230, 1294, 1358, 1451, 1521, 1564, 3095, 3157, 3582, 3600
Zero-point energy: 186 kJ/mol
Entropy at 298.15 K (vibrations below 60 cm^-1 counted as 60): 388.4 J/(mol K)
Rotational constants (GHz): 1.660, 0.889, 0.584

## S=C(NCl)Nc1ccc(Cl)cc1, C7H6Cl2N2S

18
C7H6Cl2N2S
C 0.067 -1.251 0.504
H 1.200 -3.048 0.810
Cl -2.656 3.287 -0.215
S -2.832 -0.820 -0.864
C -2.260 0.617 -0.289
H -0.846 1.896 0.319
C 2.443 -1.421 0.186
H -0.875 -1.699 0.773
N -1.017 0.921 0.121
C 1.231 -2.007 0.524
H -3.974 1.511 -0.763
H 3.460 0.362 -0.432
H 1.382 1.708 -0.498
C 0.123 0.087 0.128
N -3.189 1.643 -0.140
Cl 3.888 -2.371 0.215
C 2.511 -0.082 -0.172
C 1.345 0.668 -0.204

Harmonic vibrations (cm^-1): 22, 46, 87, 122, 164, 175, 251, 312, 361, 364, 403, 418, 501, 514, 530, 590, 632, 639, 697, 730, 783, 821, 827, 846, 938, 957, 977, 1034, 1123, 1126, 1182, 1196, 1272, 1303, 1322, 1344, 1433, 1458, 1533, 1573, 1641, 1650, 3185, 3213, 3218, 3239, 3571, 3573
Zero-point energy: 322 kJ/mol
Entropy at 298.15 K (vibrations below 60 cm^-1 counted as 60): 450.5 J/(mol K)
Rotational constants (GHz): 1.505, 0.259, 0.225

## S=C(NCl)Nc1ccncc1, C6H6ClN3S

17
C6H6ClN3S
N 0.047 1.610 2.690
C -1.087 0.042 1.270
H -1.717 0.684 3.210
N -0.084 -1.572 -2.946
S 2.004 -0.202 -2.274
C -0.107 0.171 0.283
C 0.969 1.721 1.735
C 0.951 1.040 0.520
N -0.297 -0.589 -0.880
H 1.732 1.188 -0.204
H -1.164 -1.106 -0.895
H 1.786 2.401 1.942
H 0.621 -1.979 -3.546
C 0.501 -0.796 -1.946
H -1.931 -0.620 1.130
Cl -1.260 -2.767 -2.527
C -0.965 0.774 2.437

Harmonic vibrations (cm^-1): 18, 64, 111, 138, 210, 249, 276, 388, 390, 426, 534, 545, 593, 644, 663, 681, 743, 771, 823, 829, 870, 954, 976, 1006, 1009, 1088, 1117, 1178, 1239, 1258, 1293, 1336, 1370, 1442, 1465, 1532, 1579, 1641, 1651, 3172, 3180, 3189, 3257, 3559, 3570
Zero-point energy: 317 kJ/mol
Entropy at 298.15 K (vibrations below 60 cm^-1 counted as 60): 421.0 J/(mol K)
Rotational constants (GHz): 1.486, 0.482, 0.365